**Isomers, computed (isolated molecules, 298.15 K, ±0.013 eV)**

C9H14O2S:

| isomer | relative enthalpy (eV) |
| --- | --- |
| CC(=O)[C@@H]1CO[C@H]2CCSC[C@H]21 | 0.000 |
| CC(=O)[C@@H]1CO[C@@H]2CCSC[C@H]21 | 0.066 |
| CC(=O)[C@@H]1CO[C@@H]2CCSC[C@@H]21 | 0.031 |
| CC(=O)[C@@H]1CO[C@H]2CCSC[C@@H]21 | 0.072 |

C8H10:

| isomer | relative enthalpy (eV) |
| --- | --- |
| C=CC=C=CC(=C)C | 0.625 |
| CC#CCC=C=CC | 1.386 |
| C=CC=C=CC1CC1 | 1.184 |
| C=CC=C=CCC=C | 0.949 |
| C#CC/C=C/C=C/C | 0.838 |
| C#C/C=C\C=C\CC | 0.730 |
| C#CCCC=C=CC | 1.507 |
| C=C/C(C)=C/C#CC | 0.485 |
| C#C/C=C(/C)CC=C | 0.839 |
| CC#CC=C=CCC | 1.302 |
| C=C/C=C/C=C/C=C | 0.000 |
| C#CCC=C=CCC | 1.544 |